Isomers (calculated, isolated molecules, 298.15 K)

C11H21N3O (±3 kJ/mol)

{"isomer": "C1C[C@@H]2[C@H](CN1)CNCO[C@@H]1CCN[C@@H]21", "enthalpy_above_the_lowest_of_these_kj_per_mol": 109}
{"isomer": "NC(=O)[C@@H]1CNCC[C@@H]2NCCCC[C@H]21", "enthalpy_above_the_lowest_of_these_kj_per_mol": 0}

C14H28OSi (±3 kJ/mol)

{"isomer": "CO[C@@H]1C[C@H]([Si](C)(C)C)C[C@@H]2CCCC[C@@H]21", "enthalpy_above_the_lowest_of_these_kj_per_mol": 16}
{"isomer": "C[C@@H]1CC[C@@H]2[C@@H](CC[C@H]2[Si](C)(C)C)C[C@H]1O", "enthalpy_above_the_lowest_of_these_kj_per_mol": 0}

C5H8N2O2S (±0.8 kJ/mol)

{"isomer": "CS[C@@H]1C(=O)NC(=O)[C@@H]1N", "enthalpy_above_the_lowest_of_these_kj_per_mol": 4}
{"isomer": "CS[C@@H]1C(=O)NC(=O)[C@H]1N", "enthalpy_above_the_lowest_of_these_kj_per_mol": 0}